# Computed vibrations (gas phase, harmonic)

## CP(C)/C=C\C=C/c1ccc(F)cc1, C12H14FP

Harmonic vibrations (cm^-1): 16, 34, 38, 78, 112, 150, 186, 203, 212, 218, 248, 278, 306, 370, 408, 420, 425, 491, 535, 545, 640, 680, 692, 710, 724, 737, 751, 780, 809, 832, 833, 850, 871, 892, 925, 964, 968, 980, 994, 1024, 1034, 1055, 1113, 1177, 1192, 1226, 1266, 1271, 1314, 1318, 1328, 1331, 1368, 1433, 1451, 1466, 1468, 1477, 1482, 1548, 1603, 1634, 1657, 1675, 3024, 3026, 3104, 3113, 3113, 3130, 3130, 3151, 3159, 3177, 3186, 3197, 3216, 3217
Zero-point energy: 6.122 eV
Entropy at 298.15 K (vibrations below 60 cm^-1 counted as 60): 507.5 J/(mol K)
Rotational constants (GHz): 1.843, 0.194, 0.186

## CP(C)/C=C\C=C\c1ccc(F)cc1, C12H14FP

Harmonic vibrations (cm^-1): 19, 28, 48, 63, 137, 151, 172, 201, 205, 218, 236, 276, 289, 366, 372, 418, 429, 456, 530, 549, 591, 646, 689, 714, 724, 742, 748, 797, 826, 830, 843, 871, 888, 892, 927, 957, 968, 975, 978, 1021, 1032, 1095, 1115, 1178, 1212, 1243, 1269, 1289, 1314, 1324, 1325, 1328, 1344, 1394, 1446, 1467, 1467, 1476, 1482, 1549, 1611, 1637, 1655, 1680, 3024, 3026, 3104, 3112, 3112, 3129, 3131, 3137, 3139, 3174, 3182, 3196, 3216, 3217
Zero-point energy: 6.114 eV
Entropy at 298.15 K (vibrations below 60 cm^-1 counted as 60): 511.4 J/(mol K)
Rotational constants (GHz): 1.687, 0.186, 0.175

## CP(C)/C=C/C=C/c1ccccc1, C12H15P

Harmonic vibrations (cm^-1): 20, 41, 54, 58, 150, 160, 178, 188, 201, 221, 275, 295, 308, 352, 408, 413, 491, 513, 621, 627, 688, 700, 721, 754, 792, 800, 833, 852, 860, 880, 895, 930, 931, 966, 967, 987, 1004, 1016, 1022, 1049, 1100, 1150, 1173, 1198, 1205, 1240, 1306, 1313, 1315, 1327, 1330, 1349, 1365, 1467, 1468, 1477, 1482, 1483, 1531, 1619, 1634, 1650, 1680, 3024, 3026, 3092, 3111, 3112, 3129, 3129, 3140, 3142, 3160, 3173, 3183, 3192, 3200, 3210
Zero-point energy: 6.330 eV
Entropy at 298.15 K (vibrations below 60 cm^-1 counted as 60): 498.9 J/(mol K)
Rotational constants (GHz): 2.663, 0.190, 0.185

## CP(C)/C=C/C=C\c1ccccc1, C12H15P

Harmonic vibrations (cm^-1): 28, 34, 56, 98, 131, 179, 192, 202, 226, 250, 258, 292, 320, 407, 414, 439, 494, 539, 626, 665, 688, 711, 729, 735, 783, 802, 825, 830, 849, 862, 890, 922, 939, 966, 974, 991, 1004, 1015, 1020, 1049, 1091, 1104, 1172, 1199, 1205, 1232, 1279, 1312, 1325, 1328, 1329, 1356, 1436, 1467, 1467, 1477, 1479, 1482, 1530, 1609, 1626, 1651, 1671, 3026, 3030, 3116, 3119, 3120, 3127, 3128, 3145, 3164, 3175, 3178, 3182, 3192, 3199, 3209
Zero-point energy: 6.346 eV
Entropy at 298.15 K (vibrations below 60 cm^-1 counted as 60): 489.9 J/(mol K)
Rotational constants (GHz): 1.477, 0.297, 0.262

## CP(C)/C=C\C=C\c1ccccc1, C12H15P

Harmonic vibrations (cm^-1): 18, 26, 53, 76, 145, 159, 187, 206, 208, 219, 276, 285, 306, 406, 408, 430, 523, 576, 625, 631, 689, 699, 723, 731, 742, 773, 831, 852, 855, 882, 891, 926, 931, 968, 976, 987, 1003, 1016, 1021, 1050, 1092, 1105, 1173, 1200, 1215, 1246, 1290, 1314, 1326, 1328, 1341, 1361, 1396, 1466, 1467, 1476, 1481, 1483, 1531, 1610, 1629, 1650, 1678, 3024, 3026, 3104, 3111, 3112, 3130, 3130, 3135, 3137, 3172, 3175, 3183, 3191, 3199, 3209
Zero-point energy: 6.336 eV
Entropy at 298.15 K (vibrations below 60 cm^-1 counted as 60): 494.3 J/(mol K)
Rotational constants (GHz): 1.918, 0.234, 0.221

## CS(=O)(=O)/C=C/C=C/C#N, C6H7NO2S

Harmonic vibrations (cm^-1): 50, 76, 84, 158, 165, 208, 236, 264, 314, 328, 361, 465, 492, 515, 523, 592, 762, 793, 828, 872, 973, 975, 983, 1014, 1021, 1162, 1175, 1209, 1303, 1321, 1330, 1354, 1384, 1461, 1462, 1633, 1683, 2274, 3061, 3165, 3171, 3178, 3184, 3190, 3194
Zero-point energy: 3.344 eV
Entropy at 298.15 K (vibrations below 60 cm^-1 counted as 60): 431.0 J/(mol K)
Rotational constants (GHz): 4.142, 0.382, 0.379